# Computed geometry and vibrations (gas phase, Å, at the energy minimum)

## C=CC/C=C/C[Si](C)(C)C, C9H18Si

Vibrational wavenumbers, cm⁻¹: 26, 51, 66, 90, 139, 147, 162, 165, 167, 187, 207, 216, 230, 254, 320, 337, 467, 549, 587, 605, 675, 677, 694, 704, 712, 764, 813, 830, 864, 871, 882, 916, 929, 940, 994, 1024, 1042, 1056, 1122, 1160, 1189, 1236, 1286, 1287, 1294, 1320, 1326, 1336, 1380, 1447, 1450, 1458, 1461, 1461, 1470, 1472, 1475, 1478, 1690, 1716, 3011, 3014, 3026, 3026, 3027, 3049, 3067, 3107, 3108, 3110, 3110, 3111, 3115, 3122, 3132, 3143, 3154, 3239
Zero-point energy: 637 kJ/mol
Entropy at 298.15 K (vibrations below 60 cm^-1 counted as 60): 503.3 J/(mol K)
Rotational constants (GHz): 1.937, 0.514, 0.476

28
C9H18Si
C -0.7900 -0.7203 -3.3534
C -0.4052 -1.9798 -3.1525
C 0.4642 -2.4584 -2.0225
C 1.0314 -1.3707 -1.1666
C 0.7734 -1.2280 0.1352
C 1.2967 -0.1305 1.0042
Si -0.0378 1.1044 1.5010
C 0.7195 2.3905 2.6259
C -0.7203 1.9194 -0.0338
C -1.4115 0.2101 2.3985
H -1.4186 -0.4584 -4.1921
H -0.4898 0.0759 -2.6859
H -0.7334 -2.7454 -3.8474
H -0.1090 -3.1515 -1.4007
H 1.2796 -3.0493 -2.4523
H 1.6947 -0.6615 -1.6541
H 0.1037 -1.9435 0.6059
H 1.7295 -0.5445 1.9203
H 2.0953 0.4105 0.4892
H -0.0222 3.1336 2.9224
H 1.5376 2.9164 2.1317
H 1.1156 1.9356 3.5348
H -1.2079 1.1871 -0.6783
H 0.0711 2.4004 -0.6112
H -1.4563 2.6829 0.2228
H -1.0411 -0.3023 3.2878
H -2.1854 0.9104 2.7168
H -1.8839 -0.5330 1.7545

## C=CC/C=C\C[Si](C)(C)C, C9H18Si

Vibrational wavenumbers, cm⁻¹: 28, 56, 65, 103, 138, 151, 160, 169, 180, 187, 212, 218, 227, 280, 297, 432, 521, 564, 583, 614, 673, 676, 689, 701, 716, 743, 790, 821, 862, 876, 880, 902, 933, 953, 976, 1005, 1024, 1044, 1108, 1169, 1181, 1238, 1286, 1287, 1288, 1295, 1327, 1344, 1433, 1453, 1458, 1460, 1461, 1463, 1472, 1472, 1475, 1480, 1690, 1704, 3010, 3025, 3026, 3026, 3030, 3062, 3081, 3104, 3108, 3109, 3110, 3113, 3115, 3137, 3144, 3154, 3160, 3239
Zero-point energy: 638 kJ/mol
Entropy at 298.15 K (vibrations below 60 cm^-1 counted as 60): 498.2 J/(mol K)
Rotational constants (GHz): 1.736, 0.612, 0.570

28
C9H18Si
C 3.0590 1.4206 -0.7563
C 2.0460 2.2090 -1.1127
C 0.7787 2.4210 -0.3315
C 0.7822 1.8075 1.0334
C -0.1386 0.9756 1.5334
C -1.3545 0.4405 0.8437
Si -1.0610 -1.2549 0.0685
C -0.2274 -2.3697 1.3141
C 0.0231 -1.0573 -1.4370
C -2.7127 -1.9773 -0.4262
H 3.0401 0.8536 0.1644
H 3.9318 1.3230 -1.3853
H 2.1124 2.7529 -2.0486
H 0.6169 3.5007 -0.2441
H -0.0580 2.0437 -0.9234
H 1.6121 2.0870 1.6728
H 0.0166 0.6191 2.5460
H -2.1706 0.3437 1.5644
H -1.7071 1.1162 0.0615
H -0.8307 -2.4781 2.2170
H -0.0699 -3.3663 0.8989
H 0.7449 -1.9718 1.6068
H 0.9603 -0.5566 -1.1902
H -0.4775 -0.4648 -2.2051
H 0.2648 -2.0279 -1.8733
H -3.2449 -1.3134 -1.1092
H -3.3487 -2.1377 0.4456
H -2.5874 -2.9382 -0.9276

## CO[C@H]1CC[C@H](O)C1=O, C6H10O3

Vibrational wavenumbers, cm⁻¹: 36, 111, 173, 181, 240, 253, 310, 368, 388, 414, 496, 565, 581, 739, 774, 884, 925, 961, 995, 1033, 1095, 1124, 1160, 1175, 1191, 1205, 1210, 1250, 1274, 1314, 1318, 1322, 1370, 1396, 1416, 1480, 1498, 1500, 1513, 1523, 1801, 2964, 2986, 3014, 3058, 3069, 3095, 3131, 3136, 3151, 3759
Zero-point energy: 418 kJ/mol
Entropy at 298.15 K (vibrations below 60 cm^-1 counted as 60): 389.4 J/(mol K)
Rotational constants (GHz): 2.847, 1.282, 0.944

19
C6H10O3
C 2.4766 -0.1878 -1.3402
O 1.5616 -0.8722 -0.4985
C 0.2483 -0.3810 -0.5974
C -0.7380 -1.3411 0.0655
C -1.8108 -0.4363 0.6880
C -0.9794 0.7008 1.2659
O -1.6894 1.8610 1.5895
C 0.0421 0.9292 0.1712
O 0.5341 2.0049 -0.0755
H 3.4415 -0.6648 -1.1993
H 2.1739 -0.2813 -2.3869
H 2.5452 0.8686 -1.0824
H -0.0149 -0.1962 -1.6475
H -1.1419 -2.0702 -0.6311
H -0.2002 -1.8814 0.8455
H -2.4767 -0.0314 -0.0762
H -2.4158 -0.9426 1.4350
H -0.4278 0.3178 2.1375
H -1.1283 2.6040 1.3370

## CO[C@H]1CC[C@@H](O)C1=O, C6H10O3

Vibrational wavenumbers, cm⁻¹: 40, 115, 172, 185, 239, 278, 314, 361, 397, 410, 501, 593, 637, 679, 822, 854, 924, 958, 986, 1040, 1075, 1118, 1144, 1163, 1190, 1197, 1214, 1240, 1279, 1304, 1314, 1342, 1368, 1389, 1417, 1478, 1484, 1498, 1510, 1525, 1798, 2949, 3013, 3026, 3060, 3074, 3100, 3133, 3138, 3151, 3760
Zero-point energy: 418 kJ/mol
Entropy at 298.15 K (vibrations below 60 cm^-1 counted as 60): 387.6 J/(mol K)
Rotational constants (GHz): 2.550, 1.406, 1.051

19
C6H10O3
C -1.0400 -2.4548 -0.2758
O -0.0304 -1.6144 0.2609
C -0.5070 -0.3424 0.6529
C 0.6056 0.3536 1.4294
C 1.4651 1.0342 0.3535
C 0.4078 1.6202 -0.5699
O 0.8494 1.9758 -1.8482
C -0.6500 0.5319 -0.6022
O -1.3876 0.3467 -1.5410
H -1.8363 -2.6071 0.4583
H -0.5633 -3.4054 -0.4939
H -1.4679 -2.0388 -1.1866
H -1.4494 -0.4353 1.2015
H 0.1727 1.1046 2.0923
H 1.1559 -0.3620 2.0341
H 2.0454 0.2936 -0.1968
H 2.1420 1.7841 0.7537
H -0.0553 2.4817 -0.0633
H 0.1432 1.7339 -2.4589

## O=C(Cc1ccco1)OCCl, C7H7ClO3

Vibrational wavenumbers, cm⁻¹: 14, 31, 44, 83, 115, 254, 300, 327, 360, 448, 595, 610, 648, 697, 748, 760, 809, 832, 843, 881, 900, 931, 965, 1028, 1034, 1074, 1105, 1147, 1184, 1248, 1264, 1294, 1304, 1341, 1379, 1430, 1464, 1486, 1546, 1640, 1821, 3081, 3125, 3153, 3208, 3259, 3270, 3295
Zero-point energy: 349 kJ/mol
Entropy at 298.15 K (vibrations below 60 cm^-1 counted as 60): 429.8 J/(mol K)
Rotational constants (GHz): 1.521, 0.612, 0.524

18
C7H7ClO3
O 1.6325 -1.2718 -1.6602
C 1.3139 -0.3409 -0.9767
C 0.3020 0.7168 -1.3432
C -0.8943 0.6593 -0.4594
C -2.0346 -0.0745 -0.4997
C -2.7851 0.2880 0.6648
C -2.0395 1.2113 1.3164
O -0.8808 1.4522 0.6462
O 1.8245 -0.1039 0.2610
C 2.6842 -1.0968 0.7568
Cl 1.7626 -2.4244 1.4947
H 0.0157 0.5456 -2.3765
H 0.7674 1.6979 -1.2543
H -2.3014 -0.7865 -1.2605
H -3.7459 -0.0853 0.9697
H -2.1832 1.7725 2.2204
H 3.2871 -1.5242 -0.0357
H 3.2748 -0.6354 1.5362

## C=Cc1cc(N)c2ncc([N+](=O)[O-])cc2n1, C10H8N4O2

Vibrational wavenumbers, cm⁻¹: 40, 69, 80, 123, 136, 210, 212, 250, 278, 301, 328, 350, 384, 446, 455, 510, 526, 534, 564, 603, 605, 637, 643, 691, 762, 767, 769, 817, 840, 869, 951, 960, 968, 971, 992, 1011, 1076, 1079, 1114, 1156, 1183, 1249, 1272, 1327, 1344, 1384, 1406, 1415, 1427, 1467, 1481, 1545, 1584, 1610, 1625, 1647, 1668, 1682, 3159, 3173, 3183, 3220, 3234, 3260, 3589, 3726
Zero-point energy: 460 kJ/mol
Entropy at 298.15 K (vibrations below 60 cm^-1 counted as 60): 475.3 J/(mol K)
Rotational constants (GHz): 0.967, 0.343, 0.253

24
C10H8N4O2
C 0.9519 -0.7364 3.9399
C -0.2307 -0.6189 3.3329
C -0.3879 -0.3476 1.8946
C -1.6973 -0.2672 1.3730
C -1.9011 -0.0072 0.0332
N -3.1193 0.1371 -0.5466
C -0.7355 0.1549 -0.7765
N -0.9105 0.3857 -2.1026
C 0.1585 0.5362 -2.8496
C 1.4565 0.4622 -2.3038
N 2.6080 0.6419 -3.1930
O 2.3738 0.8460 -4.3758
O 3.7219 0.5763 -2.6990
C 1.6631 0.2240 -0.9754
C 0.5274 0.0559 -0.1516
N 0.7077 -0.1893 1.1673
H 1.8688 -0.6349 3.3779
H 1.0121 -0.9327 4.9997
H -1.1467 -0.7221 3.9013
H -2.5395 -0.4018 2.0387
H -3.9312 -0.2080 -0.0721
H -3.1325 0.1632 -1.5516
H 0.0273 0.7199 -3.9052
H 2.6553 0.1628 -0.5557